Reaction energies, calculated (isolated molecules, 298.15 K, from a machine-learned potential, ±3 kJ/mol):

reaction: type, heat of reaction (kJ/mol), ΔG (kJ/mol)
CSC1CCCSC1 + ClCl = ClCSC1CCCSC1 + Cl: chlorination of a saturated carbon, -115, -111
CSC1CCNCCO1 + ClCl = CSC1OCCNCC1Cl + Cl: chlorination of a saturated carbon, -116, -113
CSC1CCON1C#N + O = CSC1CCON1C(N)=O: addition of water to the C≡N bond, -151, -101
CSC1CCOO1 + ClCl = CSC1(Cl)CCOO1 + Cl: chlorination of a saturated carbon, -127, -124
CSC1CCSC1 + OO = CSC1CCS(=O)C1 + O: oxidation of the sulfur atom with hydrogen peroxide, -215, -210
CSC1CNCOC1 + ClCl = ClCSC1CNCOC1 + Cl: chlorination of a saturated carbon, -114, -110
CSC1COC(C)N1 + OO = CC1NC(S(C)=O)CO1 + O: oxidation of the sulfur atom with hydrogen peroxide, -216, -210
CSC1CSC(C)N1 + OO = CC1NC(S(C)=O)CS1 + O: oxidation of the sulfur atom with hydrogen peroxide, -214, -206
CSC1NC1P(C)CF + ClCl = CSC1NC1P(CF)CCl + Cl: chlorination of a saturated carbon, -106, -104
CSC1NCCC1CN + C = CN + CSC1NCCC1C: exchange of groups with methane, 23, 13
CSC1NCCC1Cl + ClCl = CSC1(Cl)NCCC1Cl + Cl: chlorination of a saturated carbon, -131, -128
CSC1NCCC1N + OO = CS(=O)C1NCCC1N + O: oxidation of the sulfur atom with hydrogen peroxide, -225, -217